Vibrations (calculated, isolated molecules, harmonic)

C=CO[C@@H](/C=C\CC)CC(C)=O, C10H16O2

Frequencies (harmonic, cm-1): 32, 55, 71, 90, 105, 121, 136, 152, 185, 220, 246, 266, 317, 324, 404, 438, 481, 516, 579, 619, 640, 709, 764, 805, 819, 834, 851, 892, 956, 959, 989, 999, 1006, 1025, 1044, 1082, 1103, 1139, 1161, 1194, 1222, 1236, 1278, 1305, 1322, 1334, 1357, 1370, 1388, 1408, 1412, 1446, 1449, 1465, 1473, 1485, 1486, 1506, 1514, 1679, 1716, 1772, 3022, 3035, 3039, 3042, 3079, 3092, 3104, 3112, 3118, 3129, 3132, 3152, 3164, 3182, 3204, 3279
Zero-point energy: 151.3 kcal/mol
Entropy at 298.15 K (vibrations below 60 cm^-1 counted as 60): 495.8 J/(mol K)
Rotational constants (GHz): 0.996, 0.739, 0.481

c1cc2c(cn1)SC2, C6H5NS

Frequencies (harmonic, cm-1): 182, 220, 354, 384, 496, 516, 555, 685, 725, 750, 826, 847, 898, 931, 978, 1024, 1084, 1090, 1168, 1184, 1224, 1274, 1320, 1439, 1459, 1491, 1618, 1632, 3091, 3157, 3176, 3191, 3205
Zero-point energy: 60.3 kcal/mol
Entropy at 298.15 K (vibrations below 60 cm^-1 counted as 60): 329.8 J/(mol K)
Rotational constants (GHz): 4.202, 1.550, 1.140

C1CCOCC1, C5H10O

Frequencies (harmonic, cm-1): 243, 250, 407, 434, 462, 562, 824, 837, 869, 899, 899, 987, 1034, 1061, 1072, 1141, 1188, 1197, 1237, 1291, 1309, 1336, 1361, 1387, 1388, 1398, 1423, 1480, 1488, 1498, 1502, 1515, 2971, 2974, 3021, 3038, 3038, 3080, 3086, 3092, 3105, 3108
Zero-point energy: 92.2 kcal/mol
Entropy at 298.15 K (vibrations below 60 cm^-1 counted as 60): 307.7 J/(mol K)
Rotational constants (GHz): 4.725, 4.544, 2.630

O/N=C/Cc1sc(Cl)nc1F, C5H4ClFN2OS

Frequencies (harmonic, cm-1): 26, 44, 100, 174, 190, 226, 240, 289, 330, 362, 408, 410, 520, 538, 562, 603, 691, 713, 727, 873, 939, 991, 1037, 1080, 1129, 1197, 1264, 1280, 1334, 1389, 1443, 1473, 1481, 1627, 1704, 3060, 3111, 3131, 3844
Zero-point energy: 58.0 kcal/mol
Entropy at 298.15 K (vibrations below 60 cm^-1 counted as 60): 433.4 J/(mol K)
Rotational constants (GHz): 1.386, 0.450, 0.355